Reaction enthalpies from bond strengths (calculated, isolated molecules, 298.15 K, bond dissociation enthalpies in kcal/mol, ±0.5 kcal/mol)

O=C(O)CC1COOC1 + hydrogen peroxide, OO → O=C(O)O + OCC1COOC1
Broken: C-C in O=C(O)CC1COOC1 93.1, O-O in hydrogen peroxide, OO 50.1
Formed: C-O in O=C(O)O 111.2, C-O in OCC1COOC1 94.5
ΔH = 143.2 - 205.7 = -62.5 kcal/mol

COC=CC=NCCl + hydrogen chloride, Cl → dichloromethane, ClCCl + COC=CC=N
Broken: C-N in COC=CC=NCCl 75.0, Cl-H in hydrogen chloride, Cl 103.0
Formed: C-Cl in dichloromethane, ClCCl 78.8, N-H in COC=CC=N 91.4
ΔH = 178.0 - 170.2 = 7.8 kcal/mol